Calculated isomers (gas phase, 298.15 K)

C5H8N4 (±1.7 kJ/mol)

isomer	ΔH relative to the lowest isomer listed (kJ/mol)
CN(C)c1cnncn1	31.8
C1CNc2nn[nH]c2C1	0.0

C4H4BrClO (±0.7 kJ/mol)

isomer	ΔH relative to the lowest isomer listed (kJ/mol)
O=C(/C=C\Cl)CBr	11.4
O=C(/C=C/Cl)CBr	0.0

C11H19NO2 (±1 kJ/mol)

isomer	ΔH relative to the lowest isomer listed (kJ/mol)
C1CC[C@H]2C[C@@H]3CCO[C@H]3N[C@H]2OC1	35.1
C1CC[C@H]2C[C@H]3CCO[C@@H]3N[C@@H]2OC1	22.7
C1CC[C@H]2C[C@H]3CCO[C@H]3N[C@H]2OC1	12.4
C1CC[C@H]2C[C@H]3CCO[C@H]3N[C@@H]2OC1	0.0

C10H15BrO (±2 kJ/mol)

isomer	ΔH relative to the lowest isomer listed (kJ/mol)
C=C[C@H](OC/C=C\Br)C1CCC1	210.5
CC(C)(C)[C@H](Br)Cc1ccco1	0.0

C17H28N6 (±1.4 kJ/mol)

isomer	ΔH relative to the lowest isomer listed (kJ/mol)
CN(C)c1nccc(/C=N\[C@H]2CNC[C@H]3NCCCCC[C@H]32)n1	39.3
CN(C)c1nccc(/C=N\[C@H]2CNC[C@H]3NCCCCC[C@@H]32)n1	26.7
CN(C)c1nccc(/C=N/[C@H]2CNC[C@H]3NCCCCC[C@H]32)n1	24.2
CN(C)c1nccc(/C=N/[C@H]2CNC[C@H]3NCCCCC[C@@H]32)n1	0.0

C7H12O2 (±1.7 kJ/mol)

isomer	ΔH relative to the lowest isomer listed (kJ/mol)
C#CC[C@H](O)[C@@H](O)CC	120.0
CC(C)C(=O)/C=C/CO	21.1
C=CC[C@H](O)C(=O)CC	15.3
C=C[C@H](O)CC(=O)CC	13.9
C=C(C)CC(=O)CCO	12.5
C=C(C)[C@H](O)CC(C)=O	0.0